Vibrations of C[S@](=O)CC(=O)O/N=C\[SiH3], C4H9NO3SSi, computed (gas phase, harmonic)

Frequencies (harmonic, cm-1): 23, 38, 56, 101, 117, 141, 189, 207, 239, 267, 327, 369, 397, 413, 530, 559, 619, 663, 682, 700, 765, 785, 861, 900, 909, 937, 950, 959, 969, 981, 1003, 1096, 1147, 1212, 1267, 1304, 1344, 1447, 1453, 1470, 1632, 1816, 2262, 2277, 2306, 3050, 3089, 3144, 3155, 3162, 3167
Zero-point energy: 344 kJ/mol
Entropy at 298.15 K (vibrations below 60 cm^-1 counted as 60): 466.1 J/(mol K)
Rotational constants (GHz): 1.568, 0.629, 0.504